# Calculated tautomeric equilibria (isolated molecules, 298.15 K, ±0.4 kcal/mol)

tautomer A,tautomer B,ΔH (A to B) (kcal/mol),ΔG (A to B) (kcal/mol)
NC(Cl)C(=O)OCS,N=C(Cl)C(O)OCS,18.7,18.7
NC(Cl)C(=O)OCS,NC(Cl)=C(O)OCS,24.7,24.7
CCC(N)C(=O)NCO,CC=C(N)C(O)NCO,23.5,23.8
CCC(N)C(=O)NCO,CCC(=N)C(O)NCO,22.6,23.7
CCC(N)C(=O)NCO,CCC(N)C(O)=NCO,14.8,14.3
CCC(N)C(=O)NCO,CCC(N)=C(O)NCO,24.7,24.2
CC(CN)[N+](=O)[O-],CC(CN)=[N+]([O-])O,12.8,11.7
COC(O)CNC(C)=O,COC(O)CN=C(C)O,12.4,13.1
COC(O)CNC(C)=O,C=C(O)NCC(O)OC,26.6,27.1